Bond strengths, calculated (isolated molecules, 298.15 K, some bonds left out, ±2 kJ/mol):

NC(O)C(=O)OCF

bond	radicals formed	bond dissociation enthalpy (kJ/mol)
C-N	amino radical, [NH2] + O=C([CH]O)OCF	313
C-O	N[CH]C(=O)OCF + hydroxyl radical, [OH]	328
C-C	N[CH]O + O=[C]OCF	367
C-O	NC(O)[C]=O + [O]CF	399
C-F	[CH2]OC(=O)C(N)O + fluorine atom, [F]	480
N-H	[NH]C(O)C(=O)OCF + hydrogen atom, [H]	430
C-H	N[C](O)C(=O)OCF + hydrogen atom, [H]	319
O-H	NC([O])C(=O)OCF + hydrogen atom, [H]	455
C-H	NC(O)C(=O)O[CH]F + hydrogen atom, [H]	426

CCCNCOC

bond	radicals formed	bond dissociation enthalpy (kJ/mol)
C-C	methyl radical, [CH3] + [CH2]CNCOC	374
C-C	ethyl radical, [CH2]C + [CH2]NCOC	346
C-N	[CH2]CC + COC[NH]	352
C-N	CCC[NH] + [CH2]OC	350
C-O	[CH2]NCCC + methoxy radical, C[O]	346
C-O	CCCNC[O] + methyl radical, [CH3]	347
C-H	[CH2]CCNCOC + hydrogen atom, [H]	424
C-H	C[CH]CNCOC + hydrogen atom, [H]	413
C-H	CC[CH]NCOC + hydrogen atom, [H]	388
N-H	CCC[N]COC + hydrogen atom, [H]	402
C-H	CCCN[CH]OC + hydrogen atom, [H]	398
C-H	[CH2]OCNCCC + hydrogen atom, [H]	401

c1nncc2sncc12

bond	radicals formed	bond dissociation enthalpy (kJ/mol)
C-H	[c]1nncc2sncc12 + hydrogen atom, [H]	451
C-H	[c]1nncc2cnsc12 + hydrogen atom, [H]	453
C-H	[c]1nsc2cnncc12 + hydrogen atom, [H]	465

CC(C)C=CC=Nc1cccs1

bond	radicals formed	bond dissociation enthalpy (kJ/mol)
C-C	methyl radical, [CH3] + C[CH]C=CC=Nc1cccs1	278
C-C	isopropyl radical, C[CH]C + [CH]=CC=Nc1cccs1	419
C-C	[CH]=CC(C)C + [CH]=Nc1cccs1	443
C-N	CC(C)C=CC=[N] + [c]1cccs1	401
C-H	[CH2]C(C)C=CC=Nc1cccs1 + hydrogen atom, [H]	427
C-H	C[C](C)C=CC=Nc1cccs1 + hydrogen atom, [H]	315
C-H	CC(C)[C]=CC=Nc1cccs1 + hydrogen atom, [H]	456
C-H	CC(C)C=[C]C=Nc1cccs1 + hydrogen atom, [H]	420
C-H	CC(C)C=C[C]=Nc1cccs1 + hydrogen atom, [H]	414
C-H	CC(C)C=CC=Nc1[c]ccs1 + hydrogen atom, [H]	482
C-H	CC(C)C=CC=Nc1c[c]cs1 + hydrogen atom, [H]	481
C-H	CC(C)C=CC=Nc1cc[c]s1 + hydrogen atom, [H]	491

CN(C)CNc1cccc(-c2ccccc2)c1

bond	radicals formed	bond dissociation enthalpy (kJ/mol)
C-N	methyl radical, [CH3] + C[N]CNc1cccc(-c2ccccc2)c1	333
C-N	C[N]C + [CH2]Nc1cccc(-c2ccccc2)c1	307
C-N	[CH2]N(C)C + [NH]c1cccc(-c2ccccc2)c1	284
C-N	CN(C)C[NH] + [c]1cccc(-c2ccccc2)c1	423
C-C	CN(C)CNc1c[c]ccc1 + phenyl radical, [c]1ccccc1	492
C-H	[CH2]N(C)CNc1cccc(-c2ccccc2)c1 + hydrogen atom, [H]	387
C-H	CN(C)[CH]Nc1cccc(-c2ccccc2)c1 + hydrogen atom, [H]	379
N-H	CN(C)C[N]c1cccc(-c2ccccc2)c1 + hydrogen atom, [H]	379
C-H	CN(C)CNc1[c]ccc(-c2ccccc2)c1 + hydrogen atom, [H]	473
C-H	CN(C)CNc1c[c]cc(-c2ccccc2)c1 + hydrogen atom, [H]	470
C-H	CN(C)CNc1cc[c]c(-c2ccccc2)c1 + hydrogen atom, [H]	475
C-H	CN(C)CNc1cccc(-c2[c]cccc2)c1 + hydrogen atom, [H]	471
C-H	CN(C)CNc1cccc(-c2c[c]ccc2)c1 + hydrogen atom, [H]	470
C-H	CN(C)CNc1cccc(-c2cc[c]cc2)c1 + hydrogen atom, [H]	472
C-H	CN(C)CNc1[c]c(-c2ccccc2)ccc1 + hydrogen atom, [H]	471

CC(=O)NCC(C)C(C)C

bond	radicals formed	bond dissociation enthalpy (kJ/mol)
C-C	methyl radical, [CH3] + CC(C)C(C)CN[C]=O	371
C-N	acetyl radical, C[C]=O + CC(C)C(C)C[NH]	405
C-N	CC([NH])=O + [CH2]C(C)C(C)C	402
C-C	[CH2]NC(C)=O + C[CH]C(C)C	341
C-C	CC(=O)NC[CH]C(C)C + methyl radical, [CH3]	368
C-C	C[CH]CNC(C)=O + isopropyl radical, C[CH]C	359
C-C	C[CH]C(C)CNC(C)=O + methyl radical, [CH3]	368
C-H	[CH2]C(=O)NCC(C)C(C)C + hydrogen atom, [H]	412
N-H	CC(=O)[N]CC(C)C(C)C + hydrogen atom, [H]	447
C-H	CC(=O)N[CH]C(C)C(C)C + hydrogen atom, [H]	390
C-H	C[C](CNC(C)=O)C(C)C + hydrogen atom, [H]	406
C-H	[CH2]C(CNC(C)=O)C(C)C + hydrogen atom, [H]	425
C-H	C[C](C)C(C)CNC(C)=O + hydrogen atom, [H]	403
C-H	[CH2]C(C)C(C)CNC(C)=O + hydrogen atom, [H]	423

CSc1ncnnc1C

bond	radicals formed	bond dissociation enthalpy (kJ/mol)
C-S	methyl radical, [CH3] + Cc1nncnc1[S]	329
C-S	C[S] + Cc1[c]ncnn1	354
C-C	CSc1[c]nncn1 + methyl radical, [CH3]	430
C-H	[CH2]Sc1ncnnc1C + hydrogen atom, [H]	400
C-H	CSc1n[c]nnc1C + hydrogen atom, [H]	460
C-H	[CH2]c1nncnc1SC + hydrogen atom, [H]	385

CC(=O)Oc1ccc(C)o1

bond	radicals formed	bond dissociation enthalpy (kJ/mol)
C-C	methyl radical, [CH3] + Cc1ccc(O[C]=O)o1	398
C-O	acetyl radical, C[C]=O + Cc1ccc([O])o1	224
C-O	CC([O])=O + Cc1cc[c]o1	443
C-C	CC(=O)Oc1cc[c]o1 + methyl radical, [CH3]	476
C-H	[CH2]C(=O)Oc1ccc(C)o1 + hydrogen atom, [H]	410
C-H	CC(=O)Oc1[c]cc(C)o1 + hydrogen atom, [H]	506
C-H	CC(=O)Oc1c[c]c(C)o1 + hydrogen atom, [H]	501
C-H	[CH2]c1ccc(OC(C)=O)o1 + hydrogen atom, [H]	360